# Bonds broken and formed (computed, gas phase, 298.15 K, bond dissociation enthalpies in kcal/mol, ±0.5 kcal/mol)

C#CCC(C)=NC + N (ammonia) -> CN (methylamine) + C#CCC=NC: ΔH 13.8 kcal/mol
  broken: C-C in C#CCC(C)=NC 89.2, N-H in N (ammonia) 107.2
  formed: C-N in CN (methylamine) 84.2, C-H in C#CCC=NC 98.4